# Bond dissociation enthalpy by substituent (calculated, gas phase, 298.15 K, machine-learned potential, ±0.5 kcal/mol)

substituent: molecule; product; bond dissociation enthalpy (kcal/mol)
acetoxy: CC(=O)OCC(O)c1ccncc1; CC(=O)OC[C](O)c1ccncc1 + [H]; 80.5
methoxymethyl: COCCC(O)c1ccncc1; COCC[C](O)c1ccncc1 + [H]; 81.2
amino: NCC(O)c1ccncc1; NC[C](O)c1ccncc1 + [H]; 81.7
H: CC(O)c1ccncc1; C[C](O)c1ccncc1 + [H]; 82.8
formyl: O=CCC(O)c1ccncc1; O=CC[C](O)c1ccncc1 + [H]; 83.0
carboxy: O=C(O)CC(O)c1ccncc1; O=C(O)C[C](O)c1ccncc1 + [H]; 83.1